Conformers of COc1ccc(C#N)cn1 (computed, isolated molecules, atoms numbered as in the SMILES, hydrogens last, ±0.1 kcal/mol)

conformer,shape,relative energy (kcal/mol)
1,C1-O2-C3-C4 -180°,0.00
2,C1-O2-C3-C4 0°,4.25